**Bond dissociation enthalpies of CC(C)(C)CC(C=O)CO, computed (gas phase, 298.15 K, ±2 kJ/mol)**

bond	radicals formed	bond dissociation enthalpy (kJ/mol)
C-C	CC(C)(C)C[CH]C=O + [CH2]O	317.8
C-C	[CH2]C(C)(C)C + O=C[CH]CO	335.0
C-C	CC(C)(C)C[CH]CO + [CH]=O	345.0
C-C	C[C](C)C + [CH2]C(C=O)CO	355.8
C-C	[CH3] + C[C](C)CC(C=O)CO	357.6
C-H	CC(C)(C)C[C](C=O)CO + [H]	362.0
C-H	CC(C)(C)CC([C]=O)CO + [H]	377.0
C-O	[CH2]C(C=O)CC(C)(C)C + [OH]	399.0
C-H	CC(C)(C)CC([CH]O)C=O + [H]	399.1
C-H	CC(C)(C)[CH]C(C=O)CO + [H]	408.0
C-H	[CH2]C(C)(C)CC(C=O)CO + [H]	426.3
O-H	CC(C)(C)CC(C=O)C[O] + [H]	449.4